## Computed conformers (isolated molecules, atoms numbered as in the SMILES, hydrogens last, machine-learned potential, ±0.004 eV)

### CS(=O)(=O)[C@H]1C[C@@H](O)NC[C@]1(F)C(F)(F)F

conformer: shape | energy above the lowest (eV)
1: C1-S2-C5-C6 -78°; C6-C7-O8-H24 176°; C10-C11-C13-F14 -75°; S2 on C5 equatorial; O8 on C7 equatorial; F12 on C11 axial; C13 on C11 equatorial | 0.000
2: C1-S2-C5-C6 -78°; C6-C7-O8-H24 66°; C10-C11-C13-F14 163°; S2 on C5 equatorial; O8 on C7 equatorial; F12 on C11 axial; C13 on C11 equatorial | 0.064
3: C1-S2-C5-C6 173°; C6-C7-O8-H24 70°; C10-C11-C13-F14 173°; hydrogen bond O8-H···O3 2.00 Å | 0.064
4: C1-S2-C5-C6 153°; C6-C7-O8-H24 175°; C10-C11-C13-F14 166°; S2 on C5 equatorial; O8 on C7 equatorial; F12 on C11 axial; C13 on C11 equatorial | 0.101
5: C1-S2-C5-C6 47°; C6-C7-O8-H24 175°; C10-C11-C13-F14 45°; S2 on C5 equatorial; O8 on C7 equatorial; F12 on C11 axial; C13 on C11 equatorial | 0.147

### CS(=O)(=O)[C@H]1C[C@@H](O)NC[C@@]1(F)C(F)(F)F

1: C1-S2-C5-C6 41°; C6-C7-O8-H24 64°; C10-C11-C13-F14 56°; S2 on C5 axial; O8 on C7 axial; F12 on C11 axial; C13 on C11 equatorial; hydrogen bond O8-H···O4 1.89 Å | 0.000
2: C1-S2-C5-C6 -179°; C6-C7-O8-H24 178°; C10-C11-C13-F14 71°; S2 on C5 equatorial; O8 on C7 equatorial; F12 on C11 equatorial; C13 on C11 axial | 0.005
3: C1-S2-C5-C6 174°; C6-C7-O8-H24 -163°; C10-C11-C13-F14 -48° | 0.107
4: C1-S2-C5-C6 -179°; C6-C7-O8-H24 -46°; C10-C11-C13-F14 -47°; S2 on C5 equatorial; O8 on C7 equatorial; F12 on C11 equatorial; C13 on C11 axial | 0.123
5: C1-S2-C5-C6 51°; C6-C7-O8-H24 174°; C10-C11-C13-F14 177°; hydrogen bond N9-H···O4 2.16 Å | 0.184

### CS(=O)(=O)[C@H]1C[C@H](O[C@]23CCCCC[C@H]2C3)CCO1

1: C1-S2-C5-C6 -176°; C6-C7-O8-C9 104°; C7-O8-C9-C10 -71°; S2 on C5 equatorial; O8 on C7 axial | 0.000
2: C1-S2-C5-C6 177°; C6-C7-O8-C9 59°; C7-O8-C9-C10 -105°; S2 on C5 axial; O8 on C7 equatorial | 0.119
3: C1-S2-C5-C6 -180°; C6-C7-O8-C9 120°; C7-O8-C9-C10 -75° | 0.132
4: C1-S2-C5-C6 -179°; C6-C7-O8-C9 109°; C7-O8-C9-C10 -71° | 0.149
5: C1-S2-C5-C6 79°; C6-C7-O8-C9 115°; C7-O8-C9-C10 -69°; S2 on C5 axial; O8 on C7 equatorial | 0.174